**Isomers of C9H7N3O (computed, isolated molecules, 298.15 K, from a machine-learned potential, ±0.01 eV)**

isomer: enthalpy above the lowest of these (eV)
O/N=C/c1ccc2cnccc2n1: 0.000
O/N=C\c1ccc2cnccc2n1: 0.076